## Conformers of CN(C)CC(=O)/C=C(/O)Br (computed, isolated molecules, atoms numbered as in the SMILES, hydrogens last, ±0.1 kcal/mol)

conformer: shape | energy above the lowest (kcal/mol)
1: C1-N2-C4-C5 68°; N2-C4-C5-O6 -145°; C4-C5-C7-C8 180°; C7-C8-O9-H20 -180° | 0.00
2: C1-N2-C4-C5 69°; N2-C4-C5-O6 -142°; C4-C5-C7-C8 180°; C7-C8-O9-H20 1° | 1.84
3: C1-N2-C4-C5 -66°; N2-C4-C5-O6 124°; C4-C5-C7-C8 -21°; C7-C8-O9-H20 175° | 2.50